Calculated bond dissociation enthalpies of COC(O)CONC1CC1 (isolated molecules, 298.15 K, machine-learned potential, ±0.02 eV)

| bond | radicals formed | bond dissociation enthalpy (eV) |
| --- | --- | --- |
| N-O | COC(O)C[O] + [NH]C1CC1 | 2.223 |
| C-O | [CH2]C(O)OC + [O]NC1CC1 | 2.532 |
| C-N | COC(O)CO[NH] + [CH]1CC1 | 3.448 |
| N-H | COC(O)CO[N]C1CC1 + hydrogen atom, [H] | 3.500 |
| C-O | methyl radical, [CH3] + [O]C(O)CONC1CC1 | 3.652 |
| C-C | CO[CH]O + [CH2]ONC1CC1 | 3.777 |
| C-O | methoxy radical, C[O] + O[CH]CONC1CC1 | 3.810 |
| C-H | CO[C](O)CONC1CC1 + hydrogen atom, [H] | 4.126 |
| C-H | COC(O)[CH]ONC1CC1 + hydrogen atom, [H] | 4.251 |
| C-H | [CH2]OC(O)CONC1CC1 + hydrogen atom, [H] | 4.260 |
| C-O | CO[CH]CONC1CC1 + hydroxyl radical, [OH] | 4.339 |
| C-H | COC(O)CON[C]1CC1 + hydrogen atom, [H] | 4.495 |
| O-H | COC([O])CONC1CC1 + hydrogen atom, [H] | 4.614 |
| C-H | COC(O)CONC1[CH]C1 + hydrogen atom, [H] | 4.741 |